Bond lengths and angles (calculated, isolated molecules, atoms numbered as in the SMILES, hydrogens last)

C=CN1CCC(C2CC2)CC1

bond: length (Å)
C1=C2: 1.340
C2-N3: 1.388
N3-C4: 1.451
C4-C5: 1.520
C5-C6: 1.524
C6-C7: 1.505
C7-C8: 1.501
C8-C9: 1.506
C6-C10: 1.524
C10-C11: 1.518
C11-N3: 1.457
C9-C7: 1.501

angle: value (degrees)
C1-C2-N3: 127.9
C2-N3-C4: 116.6
C2-N3-C11: 114.3
C4-N3-C11: 113.7
N3-C4-C5: 111.0
C4-C5-C6: 111.9
C5-C6-C7: 111.7
C5-C6-C10: 109.0
C7-C6-C10: 111.9
C6-C7-C8: 119.5
C6-C7-C9: 119.5
C8-C7-C9: 60.3
C7-C8-C9: 59.9
C8-C9-C7: 59.9

COCN[C@@H](C(=O)O)c1ccco1

bond: length (Å)
C1-O2: 1.415
O2-C3: 1.405
C3-N4: 1.449
N4-C5: 1.465
C5-C6: 1.535
C6=O7: 1.199
C6-O8: 1.334
C5-C9: 1.493
C9:C10: 1.354
C10:C11: 1.434
C11:C12: 1.352
C12:O13: 1.364
O13:C9: 1.366

angle: value (degrees)
C1-O2-C3: 113.0
O2-C3-N4: 115.3
C3-N4-C5: 113.9
N4-C5-C6: 110.4
N4-C5-C9: 110.8
C6-C5-C9: 108.5
C5-C6-O7: 122.7
C5-C6-O8: 113.9
O7-C6-O8: 123.4
C5-C9-C10: 134.2
C5-C9-O13: 115.4
C10-C9-O13: 110.4
C9-C10-C11: 106.1
C10-C11-C12: 106.3

C=CO[C@@H](Br)/C=C\c1ccncc1

bond: length (Å)
C1=C2: 1.330
C2-O3: 1.369
O3-C4: 1.381
C4-Br5: 1.996
C4-C6: 1.482
C6=C7: 1.338
C7-C8: 1.470
C8:C9: 1.395
C9:C10: 1.390
C10:N11: 1.334
N11:C12: 1.336
C12:C13: 1.387
C13:C8: 1.396

angle: value (degrees)
C1-C2-O3: 127.7
C2-O3-C4: 117.9
O3-C4-Br5: 110.4
O3-C4-C6: 108.1
Br5-C4-C6: 108.2
C4-C6-C7: 125.6
C6-C7-C8: 127.2
C7-C8-C9: 123.4
C7-C8-C13: 119.5
C9-C8-C13: 117.1
C8-C9-C10: 119.1
C9-C10-N11: 124.1
C10-N11-C12: 116.6
N11-C12-C13: 123.8